# Enthalpies of homolysis (calculated, gas phase, 298.15 K, from a machine-learned potential, ±0.5 kcal/mol)

## O=Cc1cncc(Cl)c1

bond	radicals formed	enthalpy of homolysis (kcal/mol)
C-C	[CH]=O + Clc1c[c]cnc1	97.9
C-Cl	O=Cc1c[c]cnc1 + [Cl]	96.1
C-H	O=[C]c1cncc(Cl)c1 + [H]	91.4
C-H	O=Cc1[c]ncc(Cl)c1 + [H]	108.3
C-H	O=Cc1cn[c]c(Cl)c1 + [H]	108.9
C-H	O=Cc1[c]c(Cl)cnc1 + [H]	116.3

## Nc1ccc(C(F)(F)F)nn1

bond	radicals formed	enthalpy of homolysis (kcal/mol)
C-N	[NH2] + FC(F)(F)c1cc[c]nn1	108.4
C-C	Nc1cc[c]nn1 + F[C](F)F	105.7
C-F	Nc1ccc([C](F)F)nn1 + [F]	119.8
N-H	[NH]c1ccc(C(F)(F)F)nn1 + [H]	98.2
C-H	Nc1[c]cc(C(F)(F)F)nn1 + [H]	111.5
C-H	Nc1c[c]c(C(F)(F)F)nn1 + [H]	112.8

## CN=C(C#N)Cc1ccc(N)cc1

bond	radicals formed	enthalpy of homolysis (kcal/mol)
C-N	[CH3] + [N]=C(C#N)Cc1ccc(N)cc1	78.6
C-C	CN=[C]Cc1ccc(N)cc1 + [C]#N	117.1
C-C	CN=[C]C#N + [CH2]c1ccc(N)cc1	77.3
C-C	[CH2]C(C#N)=NC + Nc1cc[c]cc1	93.8
C-N	CN=C(C#N)Cc1cc[c]cc1 + [NH2]	104.6
C-H	[CH2]N=C(C#N)Cc1ccc(N)cc1 + [H]	85.6
C-H	CN=C(C#N)[CH]c1ccc(N)cc1 + [H]	81.1
C-H	CN=C(C#N)Cc1[c]cc(N)cc1 + [H]	112.9
C-H	CN=C(C#N)Cc1c[c]c(N)cc1 + [H]	113.4
N-H	CN=C(C#N)Cc1ccc([NH])cc1 + [H]	91.1